# Bonds broken and formed (calculated, gas phase, 298.15 K, bond dissociation enthalpies in kcal/mol, ±0.5 kcal/mol)

CS(=O)N1C=CCC1 + hydrogen chloride (Cl) → CS(=O)N1C=CC(Cl)C1 + hydrogen ([H][H])
Broken: C-H in CS(=O)N1C=CCC1 82.4, Cl-H in hydrogen chloride (Cl) 103.0
Formed: C-Cl in CS(=O)N1C=CC(Cl)C1 63.7, H-H in hydrogen ([H][H]) 104.1
ΔH = 185.4 - 167.8 = 17.6 kcal/mol

OCC1CCN(F)C1 + ammonia (N) → NN1CCC(CO)C1 + hydrogen fluoride (F)
Broken: N-F in OCC1CCN(F)C1 70.0, N-H in ammonia (N) 107.2
Formed: N-N in NN1CCC(CO)C1 63.0, F-H in hydrogen fluoride (F) 136.3
ΔH = 177.2 - 199.3 = -22.1 kcal/mol